## Computed bond dissociation enthalpy by substituent (isolated molecules, 298.15 K, ±0.5 kcal/mol)

substituent,molecule,product,bond dissociation enthalpy (kcal/mol)
methylthio,CSCC(O)CC=O,CSCC([O])CC=O + [H],107.0
chloro,O=CCC(O)CCl,[O]C(CCl)CC=O + [H],108.9
cyano,N#CCC(O)CC=O,N#CCC([O])CC=O + [H],109.1
isopropyl,CC(C)CC(O)CC=O,CC(C)CC([O])CC=O + [H],109.1
methylsulfonyl,CS(=O)(=O)CC(O)CC=O,CS(=O)(=O)CC([O])CC=O + [H],109.8